## Conformers, calculated (isolated molecules, atoms numbered as in the SMILES, hydrogens last, from a machine-learned potential, ±0.004 eV)

### CC(=O)Oc1ccc(ON=O)cc1

conformer: shape | ΔE (eV)
1: C1-C2-O4-C5 180°; C2-O4-C5-C6 -67°; C7-C8-O9-N10 131°; C8-O9-N10-O11 178° | 0.000
2: C1-C2-O4-C5 179°; C2-O4-C5-C6 -63°; C7-C8-O9-N10 -130°; C8-O9-N10-O11 -178° | 0.001
3: C1-C2-O4-C5 0°; C2-O4-C5-C6 -94°; C7-C8-O9-N10 131°; C8-O9-N10-O11 178° | 0.176
4: C1-C2-O4-C5 -1°; C2-O4-C5-C6 94°; C7-C8-O9-N10 52°; C8-O9-N10-O11 -178° | 0.176

### COC(=O)[C@@H]1CCCC[C@@]1(O)B(O)O

1: C1-O2-C3-O4 0°; O2-C3-C5-C6 -26°; C9-C10-O11-H27 118°; C9-C10-B12-O13 -105°; C10-B12-O13-H28 -178°; C3 on C5 equatorial; O11 on C10 axial; B12 on C10 equatorial; hydrogen bond O11-H···O13 2.11 Å | 0.000
2: C1-O2-C3-O4 3°; O2-C3-C5-C6 -178°; C9-C10-O11-H27 -59°; C9-C10-B12-O13 -110°; C10-B12-O13-H28 -5°; C3 on C5 equatorial; O11 on C10 axial; B12 on C10 equatorial; hydrogen bond O13-H···O11 2.08 Å | 0.006
3: C1-O2-C3-O4 -3°; O2-C3-C5-C6 70°; C9-C10-O11-H27 63°; C9-C10-B12-O13 121°; C10-B12-O13-H28 177°; C3 on C5 axial; O11 on C10 equatorial; B12 on C10 axial | 0.325

### COC(=O)[C@@H]1CCCC[C@]1(O)B(O)O

1: C1-O2-C3-O4 0°; O2-C3-C5-C6 -60°; C9-C10-O11-H27 -113°; C9-C10-B12-O13 -64°; C10-B12-O13-H28 -6°; C3 on C5 axial; O11 on C10 axial; B12 on C10 equatorial; hydrogen bond O11-H···O14 2.01 Å; hydrogen bond O13-H···O4 1.81 Å | 0.000
2: C1-O2-C3-O4 0°; O2-C3-C5-C6 100°; C9-C10-O11-H27 46°; C9-C10-B12-O13 114°; C10-B12-O13-H28 1°; C3 on C5 axial; O11 on C10 axial; B12 on C10 equatorial; hydrogen bond O13-H···O11 2.03 Å | 0.240
3: C1-O2-C3-O4 -3°; O2-C3-C5-C6 78°; C9-C10-O11-H27 67°; C9-C10-B12-O13 -51°; C10-B12-O13-H28 177°; hydrogen bond O14-H···O11 2.09 Å | 0.293
4: C1-O2-C3-O4 3°; O2-C3-C5-C6 -178°; C9-C10-O11-H27 170°; C9-C10-B12-O13 -91°; C10-B12-O13-H28 -9°; hydrogen bond O14-H···O11 2.21 Å | 0.307